## Computed conformers (gas phase, atoms numbered as in the SMILES, hydrogens last, machine-learned potential, ±0.1 kcal/mol)

### N[C@@H](O)CCl

conformer: shape | ΔE (kcal/mol)
- 1: H6-N1-C2-O3 52°; N1-C2-O3-H9 70°; N1-C2-C4-Cl5 -66° | 0.00
- 2: H6-N1-C2-O3 66°; N1-C2-O3-H9 173°; N1-C2-C4-Cl5 -179° | 0.42
- 3: H6-N1-C2-O3 -167°; N1-C2-O3-H9 36°; N1-C2-C4-Cl5 66° | 1.03
- 4: H6-N1-C2-O3 161°; N1-C2-O3-H9 -34°; N1-C2-C4-Cl5 -52° | 2.21
- 5: H6-N1-C2-O3 169°; N1-C2-O3-H9 -48°; N1-C2-C4-Cl5 173° | 3.27

### C=C[C@@H](N/C=C\S(C)(=O)=O)P(C)C

- 1: C1-C2-C3-N4 -7°; C2-C3-N4-C5 -84°; C3-N4-C5-C6 163°; C5-C6-S7-C8 95°; C2-C3-P11-C12 60°; hydrogen bond N4-H···O9 2.00 Å | 0.00
- 2: C1-C2-C3-N4 134°; C2-C3-N4-C5 -48°; C3-N4-C5-C6 -175°; C5-C6-S7-C8 104°; C2-C3-P11-C12 -41°; hydrogen bond N4-H···O9 1.99 Å | 0.83
- 3: C1-C2-C3-N4 129°; C2-C3-N4-C5 -46°; C3-N4-C5-C6 -176°; C5-C6-S7-C8 106°; C2-C3-P11-C12 -71°; hydrogen bond N4-H···O10 1.93 Å | 0.95
- 4: C1-C2-C3-N4 130°; C2-C3-N4-C5 65°; C3-N4-C5-C6 164°; C5-C6-S7-C8 96°; C2-C3-P11-C12 174°; hydrogen bond N4-H···O10 1.96 Å | 1.07
- 5: C1-C2-C3-N4 129°; C2-C3-N4-C5 -71°; C3-N4-C5-C6 168°; C5-C6-S7-C8 102°; C2-C3-P11-C12 -70°; hydrogen bond N4-H···O10 1.95 Å | 1.11

### CN(C)CNS(=O)(=O)c1cccc(C#N)c1

- 1: C1-N2-C4-N5 -170°; N2-C4-N5-S6 67°; C4-N5-S6-O7 169°; N5-S6-C9-C10 -89° | 0.00
- 2: C1-N2-C4-N5 64°; N2-C4-N5-S6 -119°; C4-N5-S6-O7 40°; N5-S6-C9-C10 92° | 0.73
- 3: C1-N2-C4-N5 62°; N2-C4-N5-S6 118°; C4-N5-S6-O7 -38°; N5-S6-C9-C10 89° | 0.76
- 4: C1-N2-C4-N5 167°; N2-C4-N5-S6 164°; C4-N5-S6-O7 28°; N5-S6-C9-C10 -74° | 1.77
- 5: C1-N2-C4-N5 -70°; N2-C4-N5-S6 158°; C4-N5-S6-O7 164°; N5-S6-C9-C10 112° | 1.79

### N#CCCO[SiH2]c1ccco1

- 1: C2-C3-C4-O5 65°; C3-C4-O5-Si6 -152°; C4-O5-Si6-C7 60°; O5-Si6-C7-C8 33° | 0.00
- 2: C2-C3-C4-O5 -178°; C3-C4-O5-Si6 -99°; C4-O5-Si6-C7 62°; O5-Si6-C7-C8 106° | 0.10
- 3: C2-C3-C4-O5 180°; C3-C4-O5-Si6 175°; C4-O5-Si6-C7 -51°; O5-Si6-C7-C8 114° | 0.12
- 4: C2-C3-C4-O5 179°; C3-C4-O5-Si6 176°; C4-O5-Si6-C7 61°; O5-Si6-C7-C8 110° | 0.43
- 5: C2-C3-C4-O5 -65°; C3-C4-O5-Si6 164°; C4-O5-Si6-C7 65°; O5-Si6-C7-C8 107° | 0.75

### CP(C)CC[N+](=O)[O-]

- 1: C1-P2-C4-C5 78°; P2-C4-C5-N6 180°; C4-C5-N6-O7 89° | 0.00
- 2: C1-P2-C4-C5 -179°; P2-C4-C5-N6 -71°; C4-C5-N6-O7 -59° | 0.00
- 3: C1-P2-C4-C5 51°; P2-C4-C5-N6 -180°; C4-C5-N6-O7 89° | 0.63
- 4: C1-P2-C4-C5 -77°; P2-C4-C5-N6 -62°; C4-C5-N6-O7 129° | 0.78
- 5: C1-P2-C4-C5 -38°; P2-C4-C5-N6 -68°; C4-C5-N6-O7 125° | 0.86

### NOC(=O)CC(=O)O

- 1: H9-N1-O2-C3 -2°; N1-O2-C3-O4 1°; O2-C3-C5-C6 84°; C3-C5-C6-O7 -3°; C5-C6-O8-H13 180°; hydrogen bond N1-H···O4 2.03 Å | 0.00
- 2: H9-N1-O2-C3 -126°; N1-O2-C3-O4 5°; O2-C3-C5-C6 -150°; C3-C5-C6-O7 156°; C5-C6-O8-H13 7°; hydrogen bond N1-H···O4 2.04 Å; hydrogen bond O8-H···O4 1.80 Å | 0.30
- 3: H9-N1-O2-C3 -101°; N1-O2-C3-O4 4°; O2-C3-C5-C6 90°; C3-C5-C6-O7 -2°; C5-C6-O8-H13 180°; hydrogen bond N1-H···O4 2.06 Å | 0.79
- 4: H9-N1-O2-C3 -115°; N1-O2-C3-O4 4°; O2-C3-C5-C6 41°; C3-C5-C6-O7 -119°; C5-C6-O8-H13 -178°; hydrogen bond N1-H···O4 2.03 Å | 1.05